Relaxed molecules, calculated positions (Å). Atoms in the order of the SMILES, hydrogens last

**CC(C)(C)/C=C\Br**

Bonds of each atom but hydrogen, with their lengths:
C1: C2 1.532, H8 1.088, H9 1.090, H10 1.090
C2: C1 1.532, C3 1.529, C4 1.532, C5 1.514
C3: C2 1.529, H11 1.091, H12 1.090, H13 1.091
C4: C2 1.532, H14 1.087, H15 1.090, H16 1.091
C5: C2 1.514, C6 1.331, H17 1.087
C6: C5 1.331, Br7 1.889, H18 1.078
Br7: C6 1.889

Double bond: C5=C6

C5=C6 Z: C2 and Br7 on the same side

atom	x (Å)	y (Å)	z (Å)
C1	-0.065	1.393	0.679
C2	-0.237	0.097	-0.119
C3	-1.725	-0.102	-0.411
C4	0.513	0.196	-1.451
C5	0.243	-1.095	0.681
C6	1.444	-1.389	1.174
Br7	3.011	-0.346	1.015
H8	0.982	1.596	0.896
H9	-0.465	2.230	0.106
H10	-0.605	1.337	1.624
H11	-2.111	0.738	-0.990
H12	-2.297	-0.168	0.515
H13	-1.891	-1.015	-0.984
H14	1.577	0.362	-1.302
H15	0.387	-0.718	-2.032
H16	0.114	1.028	-2.034
H17	-0.506	-1.851	0.901
H18	1.630	-2.292	1.733

**O=C(CCl)NCc1ccc(F)cc1**

Bonds of each atom but hydrogen, with their lengths:
O1: C2 1.221
C2: O1 1.221, C3 1.518, N5 1.344
C3: C2 1.518, Cl4 1.781, H14 1.085, H15 1.086
Cl4: C3 1.781
N5: C2 1.344, C6 1.454, H16 1.006
C6: N5 1.454, C7 1.508, H17 1.089, H18 1.089
C7: C6 1.508, C8 1.397, C13 1.393
C8: C7 1.397, C9 1.388, H19 1.082
C9: C8 1.388, C10 1.384, H20 1.080
C10: C9 1.384, F11 1.343, C12 1.381
F11: C10 1.343
C12: C10 1.381, C13 1.391, H21 1.080
C13: C7 1.393, C12 1.391, H22 1.081

Double bond: O1=C2
Aromatic bonds: C7:C8, C7:C13, C8:C9, C9:C10, C10:C12, C12:C13

atom	x (Å)	y (Å)	z (Å)
O1	-1.602	-1.972	-1.134
C2	-1.089	-1.116	-1.838
C3	-0.580	-1.541	-3.204
Cl4	0.152	-0.257	-4.198
N5	-0.953	0.174	-1.488
C6	-1.356	0.651	-0.175
C7	-0.238	0.600	0.835
C8	0.192	-0.629	1.341
C9	1.239	-0.692	2.250
C10	1.844	0.488	2.648
F11	2.855	0.431	3.530
C12	1.442	1.721	2.172
C13	0.393	1.767	1.259
H14	-1.414	-1.957	-3.760
H15	0.171	-2.312	-3.056
H16	-0.436	0.779	-2.103
H17	-2.184	0.020	0.144
H18	-1.721	1.671	-0.281
H19	-0.300	-1.535	1.013
H20	1.583	-1.633	2.654
H21	1.939	2.616	2.515
H22	0.063	2.724	0.879

**CC(=O)[C@H](O)CC(=O)Cc1ccc(C)cc1**

Bonds of each atom but hydrogen, with their lengths:
C1: C2 1.501, H17 1.085, H18 1.090, H19 1.089
C2: C1 1.501, O3 1.212, C4 1.531
O3: C2 1.212
C4: C2 1.531, O5 1.411, C6 1.521, H20 1.095
O5: C4 1.411, H21 0.966
C6: C4 1.521, C7 1.513, H22 1.092, H23 1.088
C7: C6 1.513, O8 1.217, C9 1.510
O8: C7 1.217
C9: C7 1.510, C10 1.508, H24 1.090, H25 1.093
C10: C9 1.508, C11 1.393, C16 1.393
C11: C10 1.393, C12 1.391, H26 1.083
C12: C11 1.391, C13 1.394, H27 1.083
C13: C12 1.394, C14 1.503, C15 1.394
C14: C13 1.503, H28 1.091, H29 1.087, H30 1.090
C15: C13 1.394, C16 1.391, H31 1.081
C16: C10 1.393, C15 1.391, H32 1.083

Double bonds: C2=O3, C7=O8
Aromatic bonds: C10:C11, C10:C16, C11:C12, C12:C13, C13:C15, C15:C16

C4 [C@H]: H20, O5, C6 anticlockwise seen from C2

atom	x (Å)	y (Å)	z (Å)
C1	-0.734	-4.676	2.015
C2	-0.278	-3.549	1.135
O3	-0.272	-3.624	-0.075
C4	0.202	-2.275	1.836
O5	-0.519	-2.022	3.022
C6	0.189	-1.100	0.870
C7	-1.203	-0.854	0.330
O8	-2.188	-1.122	0.992
C9	-1.321	-0.262	-1.054
C10	-0.500	0.994	-1.199
C11	0.695	1.005	-1.914
C12	1.458	2.164	-2.006
C13	1.046	3.344	-1.389
C14	1.861	4.601	-1.516
C15	-0.149	3.329	-0.672
C16	-0.913	2.171	-0.578
H17	-0.800	-5.588	1.431
H18	-0.061	-4.800	2.863
H19	-1.712	-4.430	2.426
H20	1.233	-2.471	2.147
H21	-1.389	-1.717	2.733
H22	0.513	-0.199	1.395
H23	0.879	-1.267	0.046
H24	-2.377	-0.077	-1.249
H25	-0.966	-1.023	-1.753
H26	1.032	0.100	-2.404
H27	2.383	2.150	-2.569
H28	1.760	5.027	-2.515
H29	1.539	5.351	-0.798
H30	2.920	4.400	-1.352
H31	-0.486	4.233	-0.184
H32	-1.839	2.184	-0.017